Proton affinities (calculated, isolated molecules, 298.15 K, machine-learned potential, ±3 kJ/mol):

CC(=O)NC1CC(=O)N(c2ccccc2)C1

ion formed: atom; proton affinity (kJ/mol)
CC(=O)NC1CC(=[OH+])N(c2ccccc2)C1: O; 938.0
CC(=[OH+])NC1CC(=O)N(c2ccccc2)C1: O; 881.5

CC(=O)NN1CC(C(C)(C)C)CC1=O

CC(=O)NN1CC(C(C)(C)C)CC1=[OH+]: O; 916.2
CC(=[OH+])NN1CC(C(C)(C)C)CC1=O: O; 911.9